## Computed molecules in contact (gas phase, best geometry found, against the relaxed molecules far apart, from a machine-learned potential, ±0.4 kJ/mol)

| pair | interaction energy (kJ/mol) | closest contact |
| --- | --- | --- |
| S with Fc1ccccc1 | -11.2 | H···C 2.78 Å |
| C1CN=NC1 with CC#N | -27.6 | N···H 2.62 Å |
| O=C1NC[C@@H]1S with c1ccoc1 | -24.8 | H···O 2.09 Å |
| C#CC(=N)CCl with CN(C)C | -26.9 | H···N 2.05 Å |
| C[P@@H]P(C)C with CNC(C)=O | -24.1 | P···H 2.62 Å |
| CC#C/C=C/C with C1CO1 | -16.8 | H···H 2.69 Å |
| CC#CBr with Cl | -16.1 | C···H 2.32 Å |
| F[C@@H]1C=CCC1 with CC(=O)O | -31.7 | F···H 1.80 Å |

15
S and Fc1ccccc1, interaction energy -11.2 kJ/mol
S 0.4484 -3.0794 -0.3714
H -0.7468 -2.8889 0.1951
H 0.6127 -1.7682 -0.5826
F -2.0747 0.0302 1.6809
C -1.0492 0.3434 0.8718
C 0.2165 0.4589 1.4174
C 1.2734 0.7753 0.5708
C 1.0535 0.9684 -0.7897
C -0.2317 0.8450 -1.3087
C -1.2998 0.5289 -0.4758
H 0.3606 0.2957 2.4746
H 2.2703 0.8649 0.9768
H 1.8789 1.2132 -1.4417
H -0.4063 0.9897 -2.3648
H -2.3059 0.4228 -0.8528

17
C1CN=NC1 and CC#N, interaction energy -27.6 kJ/mol
C 2.1617 -0.0038 0.0032
C 1.2389 1.1814 0.2655
N 0.1403 1.0471 -0.7252
N 0.1445 -0.0596 -1.2813
C 1.2474 -0.9269 -0.7949
H 3.0237 0.2979 -0.5883
H 2.5134 -0.4643 0.9215
H 1.6980 2.1585 0.1395
H 0.7655 1.1435 1.2470
H 0.7773 -1.6951 -0.1802
H 1.7119 -1.4056 -1.6531
C -2.9186 -0.0420 0.1287
C -1.9124 -0.5453 1.0552
N -1.0971 -0.9329 1.7772
H -3.3298 -0.8657 -0.4483
H -3.7179 0.4455 0.6802
H -2.4468 0.6673 -0.5466

20
O=C1NC[C@@H]1S and c1ccoc1, interaction energy -24.8 kJ/mol
O -0.3940 2.0990 0.1365
C 0.2696 1.6641 -0.7707
N 0.5371 0.4105 -1.2226
C 1.4740 0.8323 -2.2657
C 1.1704 2.2929 -1.8461
S 2.5721 3.1948 -1.1613
H 0.2767 -0.4898 -0.8457
H 1.1603 0.5718 -3.2739
H 2.5023 0.5237 -2.0880
H 0.6348 2.8755 -2.5905
H 1.8499 3.8365 -0.2339
C -1.7528 -1.4943 2.5980
C -1.5878 -2.8721 2.2368
C -0.9562 -2.8743 1.0409
O -0.7143 -1.5978 0.6276
C -1.2100 -0.7671 1.5946
H -2.2152 -1.1016 3.4854
H -1.8989 -3.7378 2.7929
H -0.6231 -3.6534 0.3814
H -1.0948 0.2868 1.4042